Calculated conformers (gas phase, atoms numbered as in the SMILES, hydrogens last, ±0.1 kcal/mol)

**C#CCCCCCNC(C)=O**

conformer	shape	relative energy (kcal/mol)
1	C2-C3-C4-C5 -177°; C3-C4-C5-C6 -176°; C4-C5-C6-C7 70°; C5-C6-C7-N8 64°; C6-C7-N8-C9 -97°	0.00
2	C2-C3-C4-C5 -57°; C3-C4-C5-C6 -66°; C4-C5-C6-C7 171°; C5-C6-C7-N8 -66°; C6-C7-N8-C9 -76°	0.24
3	C2-C3-C4-C5 56°; C3-C4-C5-C6 58°; C4-C5-C6-C7 174°; C5-C6-C7-N8 180°; C6-C7-N8-C9 80°	0.34
4	C2-C3-C4-C5 57°; C3-C4-C5-C6 61°; C4-C5-C6-C7 176°; C5-C6-C7-N8 -63°; C6-C7-N8-C9 -78°	0.47
5	C2-C3-C4-C5 -180°; C3-C4-C5-C6 179°; C4-C5-C6-C7 -179°; C5-C6-C7-N8 177°; C6-C7-N8-C9 -79°	0.51

**C#CCCCCCSC**

conformer	shape	relative energy (kcal/mol)
1	C2-C3-C4-C5 53°; C3-C4-C5-C6 59°; C4-C5-C6-C7 177°; C5-C6-C7-S8 60°; C6-C7-S8-C9 61°	0.00
2	C2-C3-C4-C5 -63°; C3-C4-C5-C6 179°; C4-C5-C6-C7 180°; C5-C6-C7-S8 -178°; C6-C7-S8-C9 -71°	0.15
3	C2-C3-C4-C5 -179°; C3-C4-C5-C6 -179°; C4-C5-C6-C7 -178°; C5-C6-C7-S8 -62°; C6-C7-S8-C9 -67°	0.31
4	C2-C3-C4-C5 64°; C3-C4-C5-C6 -180°; C4-C5-C6-C7 -179°; C5-C6-C7-S8 179°; C6-C7-S8-C9 -180°	0.32
5	C2-C3-C4-C5 -180°; C3-C4-C5-C6 180°; C4-C5-C6-C7 -180°; C5-C6-C7-S8 178°; C6-C7-S8-C9 70°	0.38